Relaxed molecules, computed positions (Å). Atoms in the order of the SMILES, hydrogens last

{"atoms": ["N", "C", "C", "C", "C", "C", "C", "C", "N", "C", "O", "C", "C", "H", "H", "H", "H", "H", "H", "H", "H", "H", "H"],
 "positions": [[0.469, 4.412, 0.628], [0.509, 3.029, 0.515], [-0.653, 2.307, 0.212], [-0.609, 0.938, 0.042], [0.595, 0.231, 0.166], [0.691, -1.21, -0.008], [-0.297, -2.052, -0.366], [-0.031, -3.471, -0.497], [-0.845, -4.38, -0.881], [-2.18, -4.092, -1.154], [-2.993, -3.72, -0.341], [1.748, 0.961, 0.471], [1.714, 2.335, 0.64], [-0.428, 4.795, 0.874], [1.216, 4.819, 1.165], [-1.594, 2.834, 0.11], [-1.526, 0.411, -0.18], [1.673, -1.637, 0.17], [-1.304, -1.705, -0.557], [0.983, -3.792, -0.259], [-2.454, -4.326, -2.192], [2.69, 0.438, 0.577], [2.623, 2.877, 0.869]]}

Bonds of each atom but hydrogen, with their lengths:
N1: C2 1.388, H14 1.006, H15 1.006
C2: N1 1.388, C3 1.401, C13 1.396
C3: C2 1.401, C4 1.380, H16 1.083
C4: C3 1.380, C5 1.402, H17 1.081
C5: C4 1.402, C6 1.455, C12 1.398
C6: C5 1.455, C7 1.347, H18 1.086
C7: C6 1.347, C8 1.450, H19 1.082
C8: C7 1.450, N9 1.279, H20 1.090
N9: C8 1.279, C10 1.393
C10: N9 1.393, O11 1.208, H21 1.099
O11: C10 1.208
C12: C5 1.398, C13 1.385, H22 1.083
C13: C2 1.396, C12 1.385, H23 1.083

Double bonds: C6=C7, C8=N9, C10=O11
Aromatic bonds: C2:C3, C2:C13, C3:C4, C4:C5, C5:C12, C12:C13

C6=C7 E: C5 and C8 on opposite sides
C8=N9 Z: C7 and C10 on the same side

SMILES: Nc1ccc(/C=C/C=N\C=O)cc1


{"atoms": ["C", "C", "C", "C", "C", "O", "O", "C", "C", "C", "C", "C", "H", "H", "H", "H", "H", "H", "H", "H", "H", "H", "H", "H", "H", "H", "H", "H", "H", "H"],
 "positions": [[2.754, -1.059, -1.111], [1.648, -1.091, -1.856], [0.896, -2.356, -2.141], [1.072, 0.176, -2.445], [-0.199, 0.537, -1.716], [-1.3, 0.156, -2.025], [0.074, 1.303, -0.646], [-1.017, 1.598, 0.244], [-0.947, 0.742, 1.504], [0.364, 1.0, 2.239], [-1.056, -0.739, 1.151], [-2.126, 1.152, 2.383], [3.161, -1.963, -0.679], [3.276, -0.131, -0.921], [0.88, -2.557, -3.214], [-0.144, -2.271, -1.823], [1.352, -3.204, -1.635], [0.817, 0.023, -3.492], [1.786, 0.99, -2.352], [-1.957, 1.44, -0.283], [-0.907, 2.651, 0.496], [0.412, 0.401, 3.149], [0.457, 2.051, 2.521], [1.218, 0.738, 1.613], [-0.202, -1.065, 0.557], [-1.965, -0.944, 0.585], [-1.074, -1.337, 2.064], [-3.075, 0.969, 1.878], [-2.121, 0.578, 3.311], [-2.075, 2.211, 2.643]]}

Bonds of each atom but hydrogen, with their lengths:
C1: C2 1.334, H13 1.081, H14 1.082
C2: C1 1.334, C3 1.499, C4 1.511
C3: C2 1.499, H15 1.092, H16 1.091, H17 1.088
C4: C2 1.511, C5 1.509, H18 1.088, H19 1.087
C5: C4 1.509, O6 1.205, O7 1.344
O6: C5 1.205
O7: C5 1.344, C8 1.439
C8: O7 1.439, C9 1.525, H20 1.089, H21 1.088
C9: C8 1.525, C10 1.525, C11 1.526, C12 1.527
C10: C9 1.525, H22 1.091, H23 1.092, H24 1.091
C11: C9 1.526, H25 1.090, H26 1.090, H27 1.092
C12: C9 1.527, H28 1.090, H29 1.091, H30 1.092

Double bonds: C1=C2, C5=O6

SMILES: C=C(C)CC(=O)OCC(C)(C)C


{"atoms": ["N", "C", "O", "C", "C", "C", "O", "C", "C", "O", "H", "H", "H", "H", "H", "H", "H", "H", "H", "H", "H"],
 "positions": [[1.573, -1.471, -1.108], [0.661, -0.809, -0.202], [0.219, -1.637, 0.862], [-0.584, -0.398, -0.977], [-1.601, 0.312, -0.137], [-2.487, 1.319, -0.717], [-1.367, 1.711, 0.083], [1.396, 0.391, 0.36], [1.074, 0.942, 1.664], [2.219, 0.081, 1.497], [2.437, -1.694, -0.63], [1.165, -2.345, -1.417], [0.952, -1.687, 1.487], [-0.288, 0.236, -1.811], [-1.029, -1.309, -1.387], [-1.939, -0.216, 0.746], [-2.395, 1.555, -1.77], [-3.453, 1.506, -0.269], [1.871, 1.024, -0.378], [0.264, 0.509, 2.232], [1.313, 1.976, 1.869]]}

Bonds of each atom but hydrogen, with their lengths:
N1: C2 1.446, H11 1.012, H12 1.013
C2: N1 1.446, O3 1.419, C4 1.523, C8 1.515
O3: C2 1.419, H13 0.965
C4: C2 1.523, C5 1.498, H14 1.089, H15 1.094
C5: C4 1.498, C6 1.461, O7 1.435, H16 1.083
C6: C5 1.461, O7 1.431, H17 1.083, H18 1.081
O7: C5 1.435, C6 1.431
C8: C2 1.515, C9 1.452, O10 1.437, H19 1.082
C9: C8 1.452, O10 1.442, H20 1.080, H21 1.081
O10: C8 1.437, C9 1.442

SMILES: N[C@](O)(C[C@@H]1CO1)[C@H]1CO1


{"atoms": ["C", "C", "C", "C", "O", "C", "O", "C", "B", "O", "O", "H", "H", "H", "H", "H", "H", "H", "H", "H", "H", "H", "H", "H", "H", "H"],
 "positions": [[1.554, -0.068, 2.909], [1.356, 0.757, 1.646], [1.37, 2.249, 1.951], [0.047, 0.397, 0.962], [-0.018, -0.974, 0.58], [0.543, -1.227, -0.671], [-0.219, -0.714, -1.728], [-1.503, -1.336, -1.852], [-2.246, -0.667, -3.073], [-3.494, -1.092, -3.401], [-1.646, 0.32, -3.788], [1.5, -1.133, 2.695], [0.777, 0.17, 3.64], [2.52, 0.145, 3.368], [2.175, 0.54, 0.953], [0.545, 2.509, 2.618], [2.297, 2.535, 2.446], [1.27, 2.846, 1.044], [-0.781, 0.554, 1.656], [-0.123, 1.032, 0.089], [0.615, -2.314, -0.747], [1.527, -0.767, -0.773], [-1.379, -2.414, -2.008], [-2.072, -1.216, -0.927], [-3.845, -0.62, -4.158], [-0.77, 0.489, -3.43]]}

Bonds of each atom but hydrogen, with their lengths:
C1: C2 1.522, H12 1.088, H13 1.093, H14 1.091
C2: C1 1.522, C3 1.523, C4 1.520, H15 1.095
C3: C2 1.523, H16 1.092, H17 1.089, H18 1.090
C4: C2 1.520, O5 1.425, H19 1.092, H20 1.093
O5: C4 1.425, C6 1.394
C6: O5 1.394, O7 1.400, H21 1.092, H22 1.091
O7: C6 1.400, C8 1.432
C8: O7 1.432, B9 1.578, H23 1.096, H24 1.093
B9: C8 1.578, O10 1.359, O11 1.358
O10: B9 1.359, H25 0.959
O11: B9 1.358, H26 0.961

SMILES: CC(C)COCOCB(O)O


{"atoms": ["C", "C", "C", "C", "C", "C", "C", "P", "C", "C", "H", "H", "H", "H", "H", "H", "H", "H", "H", "H", "H", "H", "H"],
 "positions": [[-1.703, 3.082, -1.277], [-0.877, 2.39, -0.73], [0.126, 1.607, -0.088], [0.027, 0.277, 0.108], [-1.162, -0.497, -0.358], [-2.541, -0.158, 0.133], [-1.882, -1.433, 0.58], [1.286, -0.687, 1.001], [2.76, 0.397, 0.886], [1.696, -1.903, -0.318], [-2.434, 3.682, -1.76], [1.005, 2.146, 0.238], [-1.096, -0.825, -1.387], [-2.618, 0.644, 0.852], [-3.354, -0.219, -0.574], [-1.529, -1.478, 1.6], [-2.247, -2.366, 0.178], [2.926, 0.763, -0.128], [2.663, 1.243, 1.564], [3.627, -0.182, 1.203], [0.835, -2.544, -0.497], [2.518, -2.529, 0.027], [1.98, -1.413, -1.249]]}

Bonds of each atom but hydrogen, with their lengths:
C1: C2 1.208, H11 1.062
C2: C1 1.208, C3 1.425
C3: C2 1.425, C4 1.348, H12 1.081
C4: C3 1.348, C5 1.493, P8 1.820
C5: C4 1.493, C6 1.503, C7 1.508, H13 1.082
C6: C5 1.503, C7 1.503, H14 1.080, H15 1.079
C7: C5 1.508, C6 1.503, H16 1.080, H17 1.079
P8: C4 1.820, C9 1.833, C10 1.840
C9: P8 1.833, H18 1.091, H19 1.088, H20 1.090
C10: P8 1.840, H21 1.088, H22 1.089, H23 1.090

Double bond: C3=C4
Triple bond: C1#C2

C3=C4 E: C2 and P8 on opposite sides

SMILES: C#C/C=C(\C1CC1)P(C)C


{"atoms": ["C", "C", "O", "O", "N", "C", "S", "C", "O", "H", "H", "H", "H", "H", "H", "H"],
 "positions": [[0.842, 2.76, -0.425], [0.99, 1.723, 0.643], [1.692, 1.796, 1.605], [0.243, 0.563, 0.517], [-0.509, 0.499, -0.672], [-1.232, -0.546, -0.662], [-1.446, -1.724, 0.687], [0.132, -2.558, 0.441], [-2.508, -2.637, 0.218], [-0.201, 3.049, -0.536], [1.447, 3.612, -0.14], [1.168, 2.364, -1.383], [-1.872, -0.728, -1.518], [0.143, -3.377, 1.155], [0.937, -1.857, 0.646], [0.172, -2.942, -0.575]]}

Bonds of each atom but hydrogen, with their lengths:
C1: C2 1.496, H10 1.088, H11 1.083, H12 1.087
C2: C1 1.496, O3 1.193, O4 1.385
O3: C2 1.193
O4: C2 1.385, N5 1.408
N5: O4 1.408, C6 1.271
C6: N5 1.271, S7 1.804, H13 1.084
S7: C6 1.804, C8 1.802, O9 1.477
C8: S7 1.802, H14 1.087, H15 1.087, H16 1.087
O9: S7 1.477

Double bonds: C2=O3, N5=C6, S7=O9

N5=C6 Z: O4 and S7 on the same side

SMILES: CC(=O)O/N=C\[S@](C)=O